Computed isomers (gas phase, 298.15 K):

C16H29NO2S2 (±1.3 kJ/mol)

| isomer | ΔH relative to the lowest isomer listed (kJ/mol) |
| --- | --- |
| NS(=O)(=O)[C@@H]1CCCC[C@@]23CCCCS[C@@H]2CCCC[C@H]13 | 0 |
| NS(=O)(=O)[C@@H]1CCCC[C@@]23CCCCS[C@@H]2CCCC[C@@H]13 | 1 |
| NS(=O)(=O)[C@@H]1CCCC[C@]23CCCCS[C@@H]2CCCC[C@@H]13 | 6 |
| NS(=O)(=O)[C@@H]1CCCC[C@@]23CCCCS[C@H]2CCCC[C@@H]13 | 10 |

C10H13NO3 (±3 kJ/mol)

| isomer | ΔH relative to the lowest isomer listed (kJ/mol) |
| --- | --- |
| Nc1ccc([C@@H](CCO)C(=O)O)cc1 | 0 |
| COC(=O)C[C@@H](O)c1ccc(N)cc1 | 28 |
| COc1ccc([C@@H](O)CC(N)=O)cc1 | 41 |
| O=C(CCO)Nc1cccc(CO)c1 | 41 |
| COCOC(=O)NCc1ccccc1 | 53 |
| COc1cccc(O[C@@H](C)C(N)=O)c1 | 67 |
| COC(NC(=O)c1ccccc1)OC | 88 |
| COCCCc1ccc([N+](=O)[O-])cc1 | 356 |

C5H8N4O4 (±2 kJ/mol)

| isomer | ΔH relative to the lowest isomer listed (kJ/mol) |
| --- | --- |
| O=C(O)OC[C@@H](CO)c1nn[nH]n1 | 0 |
| NC(=O)[C@@H](CCO)Oc1nnno1 | 120 |
| COC(=O)COCOc1nnn[nH]1 | 123 |
| COC(=O)[C@@H](O)N(C)c1nnno1 | 141 |
| NCc1nonc1C(O)(O)/C=N/O | 296 |

C9H9N3O3 (±1 kJ/mol)

| isomer | ΔH relative to the lowest isomer listed (kJ/mol) |
| --- | --- |
| C=Cc1ncnc(O)c1/C(=N\O)C(C)=O | 0 |
| C=Cc1ncnc(O)c1/C(=N/O)C(C)=O | 17 |

C13H28N4O5S (±1.4 kJ/mol)

| isomer | ΔH relative to the lowest isomer listed (kJ/mol) |
| --- | --- |
| CC[C@@H]1C[C@@H](O)[C@H](N(C)CCCO)[C@@]1(/C=N/OCN)S(N)(=O)=O | 0 |
| CC[C@@H]1C[C@H](O)[C@@H](N(C)CCCO)[C@@]1(/C=N\OCN)S(N)(=O)=O | 20 |
| CC[C@@H]1C[C@@H](O)[C@@H](N(C)CCCO)[C@]1(/C=N\OCN)S(N)(=O)=O | 24 |
| CC[C@@H]1C[C@@H](O)[C@H](N(C)CCCO)[C@@]1(/C=N\OCN)S(N)(=O)=O | 30 |

C11H8N6O2S (±4 kJ/mol)

| isomer | ΔH relative to the lowest isomer listed (kJ/mol) |
| --- | --- |
| NC(=O)Nc1c(Oc2ncccn2)ccc2nsnc12 | 0 |
| O=S(=O)(Nc1ccccn1)c1cnc2nccnc2n1 | 138 |
| O=C(Nc1ccsc1)c1nncc2nc(NO)cnc12 | 288 |
| O=C(N[C@@]12SCO[C@@H]1c1ccnnc12)c1ncncn1 | 299 |